**Tautomeric equilibria (calculated, isolated molecules, 298.15 K, ±2 kJ/mol)**

tautomer A                   tautomer B                   ΔH (A to B) (kJ/mol)  ΔG (A to B) (kJ/mol)  B at equilibrium (%)
C=CCOC(O)=CS(C)=O            C=CCOC(=O)CS(C)=O            -64.1                 -66.6                 >99
COC(O)=C1CN(S(C)(=O)=O)CCO1  COC(=O)C1CN(S(C)(=O)=O)CCO1  -102.4                -100.2                >99
COCC(O)=CC=Cc1ccccc1         COCC(=O)C=CCc1ccccc1         -9.7                  -10.1                 98
COC=C(O)C=CCc1ccccc1         COCC(=O)C=CCc1ccccc1         -20.1                 -19.0                 >99
COCC(=O)CC=Cc1ccccc1         COCC(=O)C=CCc1ccccc1         2.6                   4.2                   15
COC=C(O)CC=Cc1ccccc1         COCC(=O)C=CCc1ccccc1         -26.3                 -25.1                 >99
C#CC1CC=C(O)C(C2CC2)C1       C#CC1CCC(=O)C(C2CC2)C1       -40.7                 -41.4                 >99
C#CC1CCC(O)=C(C2CC2)C1       C#CC1CCC(=O)C(C2CC2)C1       -30.7                 -30.8                 >99
CSC1COC(=CO)C1               CSC1COC(C=O)C1               -24.5                 -19.5                 >99
O=CC1=NC(C(=O)O)C=C1         O=Cc1ccc(C(=O)O)[nH]1        -109.5                -108.0                >99
O=C(O)C1=NC(=CO)C=C1         O=Cc1ccc(C(=O)O)[nH]1        -75.2                 -76.2                 >99
O=CC1C=CC(C(=O)O)=N1         O=Cc1ccc(C(=O)O)[nH]1        -111.1                -109.2                >99
O=CC1=NC(=C(O)O)C=C1         O=Cc1ccc(C(=O)O)[nH]1        -112.6                -113.2                >99
N#CC(Cl)N=C(O)c1ccccc1       N#CC(Cl)NC(=O)c1ccccc1       -49.4                 -51.3                 >99
C=CC(CC(C=C)C(C)(C)C)=C(O)O  C=CC(CC(C=C)C(C)(C)C)C(=O)O  -88.8                 -87.7                 >99